Molecules relaxed and distorted, calculated positions (Å). Atoms in the order of the SMILES, hydrogens last

C=C[C@@H](O/C=C/C(N)=O)OC(C)=O

8.686 eV higher:
Positions:
C1 -0.158 -2.894 -2.631
C2 -0.745 -2.019 -1.779
C3 -0.117 -0.991 -0.782
O4 1.122 -0.967 -0.813
C5 1.806 -0.551 0.443
C6 1.092 0.250 1.196
C7 2.003 0.669 2.561
N8 1.170 1.391 3.438
O9 3.305 0.422 2.382
O10 -0.758 0.375 -1.269
C11 -1.644 1.051 -0.517
C12 -1.763 2.421 -1.235
O13 -2.020 0.601 0.540
H14 0.915 -3.027 -2.200
H15 -0.514 -3.669 -2.999
H16 -2.034 -1.964 -2.104
H17 -0.800 -1.091 0.352
H18 2.716 -0.575 0.364
H19 -0.193 0.190 1.444
H20 1.947 1.553 3.964
H21 0.256 1.319 3.486
H22 -1.897 2.386 -2.209
H23 -0.817 2.797 -1.181
H24 -2.443 3.029 -0.533

Relaxed:
Positions:
C1 -0.093 -2.940 -2.417
C2 -0.852 -2.028 -1.818
C3 -0.356 -1.040 -0.815
O4 1.035 -1.118 -0.727
C5 1.632 -0.527 0.332
C6 1.060 0.121 1.351
C7 1.948 0.664 2.404
N8 1.288 1.292 3.418
O9 3.163 0.589 2.374
O10 -0.694 0.276 -1.275
C11 -1.562 1.006 -0.539
C12 -1.727 2.369 -1.136
O13 -2.109 0.603 0.454
H14 0.963 -3.013 -2.210
H15 -0.523 -3.630 -3.127
H16 -1.913 -1.958 -2.022
H17 -0.820 -1.191 0.159
H18 2.707 -0.632 0.289
H19 -0.007 0.261 1.439
H20 1.828 1.588 4.210
H21 0.293 1.219 3.511
H22 -2.022 2.281 -2.178
H23 -0.771 2.888 -1.105
H24 -2.472 2.922 -0.575

C=CC(C=C)C[C@@H](C=C)OC(F)(F)F

Relaxed:
Positions:
C1 -2.490 -0.132 2.791
C2 -2.239 0.416 1.605
C3 -1.218 -0.100 0.631
C4 -1.868 -0.402 -0.690
C5 -1.867 -1.595 -1.283
C6 -0.104 0.942 0.456
C7 1.079 0.437 -0.349
C8 2.047 1.531 -0.666
C9 2.294 1.944 -1.906
O10 1.725 -0.560 0.495
C11 2.277 -1.597 -0.137
F12 3.161 -1.238 -1.071
F13 2.898 -2.347 0.758
F14 1.366 -2.365 -0.755
H15 -3.231 0.286 3.458
H16 -1.962 -1.016 3.124
H17 -2.789 1.301 1.297
H18 -0.782 -1.017 1.034
H19 -2.366 0.434 -1.174
H20 -1.380 -2.447 -0.828
H21 -2.355 -1.748 -2.234
H22 0.257 1.264 1.435
H23 -0.504 1.825 -0.050
H24 0.734 -0.047 -1.265
H25 2.522 2.004 0.185
H26 2.966 2.765 -2.105
H27 1.828 1.463 -2.757

0.381 eV higher:
Positions:
C1 -2.490 -0.132 2.791
C2 -2.239 0.416 1.605
C3 -1.218 -0.100 0.631
C4 -1.868 -0.402 -0.690
C5 -1.867 -1.595 -1.283
C6 -0.104 0.942 0.456
C7 1.079 0.437 -0.349
C8 2.047 1.531 -0.666
C9 2.294 1.944 -1.906
O10 1.725 -0.560 0.495
C11 2.277 -1.597 -0.137
F12 3.161 -1.238 -1.071
F13 2.898 -2.347 0.758
F14 1.366 -2.365 -0.755
H15 -3.231 0.286 3.458
H16 -1.962 -1.016 3.124
H17 -2.789 1.301 1.297
H18 -0.782 -1.017 1.034
H19 -2.366 0.434 -1.174
H20 -1.380 -2.447 -0.828
H21 -2.355 -1.748 -2.234
H22 0.257 1.264 1.435
H23 -0.504 1.825 -0.050
H24 0.734 -0.047 -1.265
H25 2.465 1.948 0.082
H26 2.966 2.765 -2.105
H27 1.828 1.463 -2.757